## Conformers (computed, gas phase, atoms numbered as in the SMILES, hydrogens last, from a machine-learned potential, ±0.1 kcal/mol)

### O=C(Nc1cnn[nH]1)[C@@]1(OCC(F)(F)F)Cc2ncncc21

| conformer | shape | ΔE (kcal/mol) |
| --- | --- | --- |
| 1 | O1-C2-N3-C4 1°; C2-N3-C4-C5 178°; O1-C2-C9-O10 -173°; C2-C9-O10-C11 -174°; C9-O10-C11-C12 167°; hydrogen bond N8-H···O1 2.12 Å | 0.00 |
| 2 | O1-C2-N3-C4 -1°; C2-N3-C4-C5 -178°; O1-C2-C9-O10 164°; C2-C9-O10-C11 -81°; C9-O10-C11-C12 160°; hydrogen bond N8-H···O1 2.11 Å | 0.09 |
| 3 | O1-C2-N3-C4 1°; C2-N3-C4-C5 177°; O1-C2-C9-O10 -158°; C2-C9-O10-C11 74°; C9-O10-C11-C12 -157°; hydrogen bond N8-H···O1 2.12 Å | 0.65 |
| 4 | O1-C2-N3-C4 4°; C2-N3-C4-C5 177°; O1-C2-C9-O10 -158°; C2-C9-O10-C11 93°; C9-O10-C11-C12 -79°; hydrogen bond N8-H···O1 2.11 Å | 2.27 |

### O=C(Nc1cnn[nH]1)[C@@]12CCCN[C@@H]1[C@H]1CNCN[C@H]12

| conformer | shape | ΔE (kcal/mol) |
| --- | --- | --- |
| 1 | O1-C2-N3-C4 0°; C2-N3-C4-C5 180°; O1-C2-C9-C10 87°; hydrogen bond N8-H···O1 2.09 Å | 0.00 |
| 2 | O1-C2-N3-C4 -1°; C2-N3-C4-C5 -179°; O1-C2-C9-C10 -56°; hydrogen bond N3-H···N19 1.85 Å; hydrogen bond N8-H···O1 2.08 Å | 0.37 |
| 3 | O1-C2-N3-C4 1°; C2-N3-C4-C5 178°; O1-C2-C9-C10 -9°; hydrogen bond N3-H···N19 1.98 Å; hydrogen bond N8-H···O1 2.08 Å | 3.08 |
| 4 | O1-C2-N3-C4 -1°; C2-N3-C4-C5 179°; O1-C2-C9-C10 91°; hydrogen bond N8-H···O1 2.10 Å | 4.82 |

### O=C(Nc1cnn[nH]1)[C@@]12CCCN[C@H]1[C@@H]1CNCN[C@@H]12

| conformer | shape | ΔE (kcal/mol) |
| --- | --- | --- |
| 1 | O1-C2-N3-C4 -1°; C2-N3-C4-C5 -179°; O1-C2-C9-C10 77°; hydrogen bond N3-H···N13 1.87 Å; hydrogen bond N8-H···O1 2.08 Å | 0.00 |
| 2 | O1-C2-N3-C4 -1°; C2-N3-C4-C5 -179°; O1-C2-C9-C10 75°; hydrogen bond N3-H···N13 1.87 Å; hydrogen bond N8-H···O1 2.08 Å | 4.88 |
| 3 | O1-C2-N3-C4 0°; C2-N3-C4-C5 -179°; O1-C2-C9-C10 74°; hydrogen bond N3-H···N13 1.88 Å; hydrogen bond N8-H···O1 2.08 Å | 7.68 |

### O=C(Nc1cnn[nH]1)[C@@]12CCCN[C@H]1[C@@H]1CNCN[C@H]12

| conformer | shape | ΔE (kcal/mol) |
| --- | --- | --- |
| 1 | O1-C2-N3-C4 -3°; C2-N3-C4-C5 -176°; O1-C2-C9-C10 -64°; hydrogen bond N3-H···N19 1.85 Å; hydrogen bond N8-H···O1 2.08 Å; hydrogen bond N13-H···O1 2.23 Å | 0.00 |
| 2 | O1-C2-N3-C4 -1°; C2-N3-C4-C5 -176°; O1-C2-C9-C10 66°; hydrogen bond N3-H···N13 1.94 Å; hydrogen bond N8-H···O1 2.07 Å | 2.19 |
| 3 | O1-C2-N3-C4 0°; C2-N3-C4-C5 179°; O1-C2-C9-C10 78°; hydrogen bond N3-H···N13 1.87 Å; hydrogen bond N8-H···O1 2.09 Å; hydrogen bond N19-H···O1 2.26 Å | 3.90 |
| 4 | O1-C2-N3-C4 -2°; C2-N3-C4-C5 180°; O1-C2-C9-C10 -33°; hydrogen bond N3-H···N19 1.87 Å; hydrogen bond N8-H···O1 2.07 Å | 4.38 |

### O=C(Nc1cnn[nH]1)[C@@]12OCNC[C@@H]1C[C@@H](Cl)S[C@@H]2CF

| conformer | shape | ΔE (kcal/mol) |
| --- | --- | --- |
| 1 | O1-C2-N3-C4 -4°; C2-N3-C4-C5 -178°; O1-C2-C9-O10 175°; S18-C19-C20-F21 177°; hydrogen bond N8-H···O1 2.10 Å | 0.00 |
| 2 | O1-C2-N3-C4 0°; C2-N3-C4-C5 -179°; O1-C2-C9-O10 170°; S18-C19-C20-F21 -51°; hydrogen bond N8-H···O1 2.10 Å | 0.39 |
| 3 | O1-C2-N3-C4 0°; C2-N3-C4-C5 179°; O1-C2-C9-O10 -166°; S18-C19-C20-F21 54°; hydrogen bond N8-H···O1 2.11 Å | 4.68 |
| 4 | O1-C2-N3-C4 -1°; C2-N3-C4-C5 1°; O1-C2-C9-O10 169°; S18-C19-C20-F21 -51°; hydrogen bond N3-H···O10 1.97 Å | 5.03 |
| 5 | O1-C2-N3-C4 2°; C2-N3-C4-C5 180°; O1-C2-C9-O10 -156°; S18-C19-C20-F21 175°; hydrogen bond N8-H···O1 2.10 Å | 6.26 |

### O=C(Nc1cnn[nH]1)[C@@]12OCNC[C@@H]1C[C@H](Cl)S[C@@H]2CF

| conformer | shape | ΔE (kcal/mol) |
| --- | --- | --- |
| 1 | O1-C2-N3-C4 -3°; C2-N3-C4-C5 -179°; O1-C2-C9-O10 173°; S18-C19-C20-F21 176°; hydrogen bond N8-H···O1 2.10 Å | 0.00 |
| 2 | O1-C2-N3-C4 -6°; C2-N3-C4-C5 -175°; O1-C2-C9-O10 -159°; S18-C19-C20-F21 168°; hydrogen bond N8-H···O1 2.11 Å | 2.93 |
| 3 | O1-C2-N3-C4 -10°; C2-N3-C4-C5 14°; O1-C2-C9-O10 -170°; S18-C19-C20-F21 169° | 4.26 |
| 4 | O1-C2-N3-C4 2°; C2-N3-C4-C5 178°; O1-C2-C9-O10 -5°; S18-C19-C20-F21 59°; hydrogen bond N8-H···O1 2.11 Å | 4.86 |
| 5 | O1-C2-N3-C4 5°; C2-N3-C4-C5 179°; O1-C2-C9-O10 -2°; S18-C19-C20-F21 162°; hydrogen bond N8-H···O1 2.10 Å; hydrogen bond N12-H···O1 2.28 Å | 5.83 |